Isomers, calculated (gas phase, 298.15 K):

**C14H21N3O5S (±1 kcal/mol)**

| isomer | relative enthalpy (kcal/mol) |
| --- | --- |
| C[C@@H]1N[C@H](NCO)[C@H](NC(=O)c2ccccc2S(C)(=O)=O)CO1 | 0.0 |
| C[C@@H](NC(=O)Nc1nc2c(o1)CCO2)[C@H]1CCC[C@@H]1S(C)(=O)=O | 5.6 |
| CS[C@@H](N)c1cnc(C(=O)OCC(C)=O)c(O)c1N(C)CCO | 10.6 |
| O=C[C@@](CCO)(Oc1cnn[nH]1)[C@@H](O)[C@@]12CCO[C@@H]1CCSC2 | 53.0 |
| CN(C)[C@@]1(S(=O)(=O)c2cccc(O)c2)CCNCO[C@H]1/C=N/O | 76.3 |
| CS[C@@](O)(c1conn1)[C@H]1C[C@@H](O)[C@@H]2C[C@]2(C(C)C)[C@@H]1[N+](=O)[O-] | 114.9 |

**C19H32N2O (±0.9 kcal/mol)**

| isomer | relative enthalpy (kcal/mol) |
| --- | --- |
| O=C(N[C@@H]1CCC[C@@H]2CCNC[C@@H]21)[C@]12CCCC[C@H]1CCC2 | 0.0 |
| CC(C)(C)[C@@H]1CCCc2oc(CCC[C@@H]3CCCCN3)nc21 | 13.6 |
| C(=N\C1CCCCC1)/[C@@]12CCCO[C@@H]1C[C@H]1CCCCN[C@@H]12 | 34.7 |
| CC(C)(C)N[C@@]12CCC[C@@H]1C[C@H]2/C=C\CC(=O)[C@H]1CCNC1 | 56.6 |
| C#C[C@@H]1C[C@@H]([C@H](C)N2C[C@@H](C)C[C@H]3CCC[C@H]32)NC[C@H]1OC | 76.5 |

**C17H23N (±0.3 kcal/mol)**

| isomer | relative enthalpy (kcal/mol) |
| --- | --- |
| C(=C/[C@@H]1CC[C@@H]2CCCC[C@H]2C1)/c1cccnc1 | 0.0 |
| C(=C/[C@@H]1CC[C@H]2CCCC[C@@H]2C1)/c1cccnc1 | 1.8 |
| C(=C/[C@@H]1CC[C@H]2CCCC[C@H]2C1)/c1cccnc1 | 3.1 |
| C(=C\[C@@H]1CC[C@@H]2CCCC[C@@H]2C1)/c1cccnc1 | 5.2 |

**C13H21NO3 (±0.7 kcal/mol)**

| isomer | relative enthalpy (kcal/mol) |
| --- | --- |
| COC(=O)[C@@H]1CC[C@@H](NC(C)=O)[C@@H]2CCC[C@@H]21 | 0.0 |
| O=C(O[C@@H]1CO[C@@H]2NCCC[C@H]12)C1CCCC1 | 23.8 |
| O=[N+]([O-])[C@@H]1C[C@@H]2CC[C@@]21COC1CCCCC1 | 119.2 |

**C11H17NO2 (±0.2 kcal/mol)**

| isomer | relative enthalpy (kcal/mol) |
| --- | --- |
| CC(C)[C@@H]1C(=O)NC(=O)[C@H]1C1CCC1 | 0.0 |
| CC(C)[C@@H]1C(=O)NC(=O)[C@@H]1C1CCC1 | 2.3 |

**C11H13N3 (±0.6 kcal/mol)**

| isomer | relative enthalpy (kcal/mol) |
| --- | --- |
| c1ccc(CCCc2c[nH]cn2)nc1 | 0.0 |
| CN(C)c1ccc(-c2ccncc2)[nH]1 | 15.0 |
| CCN(N)c1ccnc2ccccc12 | 21.6 |
| CN(/C=C\N)Cc1ccc(C#N)cc1 | 25.8 |

**C4H11BO3 (±0.4 kcal/mol)**

| isomer | relative enthalpy (kcal/mol) |
| --- | --- |
| CCC[C@@H](O)B(O)O | 0.0 |
| OCCCCB(O)O | 0.2 |
| COCCCB(O)O | 8.0 |

**C9H12N2O (±0.2 kcal/mol)**

| isomer | relative enthalpy (kcal/mol) |
| --- | --- |
| CN(C)/N=C/C=C/c1ccco1 | 0.0 |
| CN(C)/N=C/C=C\c1ccco1 | 1.2 |
| CN(C)/N=C\C=C\c1ccco1 | 4.2 |
| CN(C)/N=C\C=C/c1ccco1 | 6.2 |